Bonds broken and formed (computed, gas phase, 298.15 K, bond dissociation enthalpies in kJ/mol, ±2 kJ/mol):

O=C(O)N1CCCCC1 + ammonia (N) → NC1CCN(C(=O)O)CC1 + hydrogen ([H][H])
Broken: C-H in O=C(O)N1CCCCC1 415, N-H in ammonia (N) 449
Formed: C-N in NC1CCN(C(=O)O)CC1 362, H-H in hydrogen ([H][H]) 435
ΔH = 864 - 797 = 67 kJ/mol